Computed deprotonation enthalpies of CCCNC(=O)OCc1ccccc1 (gas phase, 298.15 K, ±2 kJ/mol)

ion formed: atom; deprotonation enthalpy (kJ/mol)
CCC[N-]C(=O)OCc1ccccc1: N; 1497